Distorted molecules, calculated forces (meV/Å, ±9) and positions (Å). Atoms in the order of the SMILES, hydrogens last

C/C(=C/CN)S(C)(=O)=O:

Energy above the relaxed shape: 5425 meV

Forces:
C1 -13 8128 -7049
C2 -1048 -5118 -4412
C3 3961 3580 5800
C4 3252 -6673 -1198
N5 -4834 -1185 -595
S6 408 1294 18057
C7 -1646 2051 2088
O8 866 1928 -14710
O9 -857 -1003 -2122
H10 -1191 -509 1096
H11 1765 -996 1621
H12 -1757 -4788 3802
H13 -1196 227 -259
H14 1179 813 -1089
H15 -5955 4073 408
H16 622 4107 689
H17 4772 -3189 -290
H18 513 -2159 -606
H19 -438 -223 -2243
H20 1600 -360 1012

Positions:
C1 0.986 0.397 2.182
C2 0.351 0.340 0.760
C3 -0.593 0.981 -0.024
C4 -1.104 1.176 -1.360
N5 -0.267 1.673 -2.404
S6 0.848 -1.390 -0.206
C7 -0.464 -2.483 0.207
O8 0.857 -1.152 -1.477
O9 1.999 -1.698 0.666
H10 2.075 0.569 1.969
H11 0.357 1.380 2.273
H12 0.586 -0.305 2.693
H13 -0.557 1.944 0.548
H14 -1.530 0.117 -1.538
H15 -1.978 1.546 -1.362
H16 -0.011 2.566 -2.284
H17 0.514 1.192 -2.377
H18 -0.189 -3.429 -0.099
H19 -0.472 -2.431 1.375
H20 -1.444 -2.163 -0.307

Bond to hydrogen, length, relaxed length, force on H away from its neighbour:
C1–H10 1.123 1.088 -1441
C1–H11 1.171 1.088 -1659
C1–H12 0.956 1.091 6283
C3–H13 1.121 1.086 24
C4–H14 1.155 1.086 -1012
C4–H15 0.949 1.089 7071
N5–H16 0.937 1.011 4174
N5–H17 0.918 1.013 5725
C7–H18 1.032 1.088 2296
C7–H19 1.169 1.087 -2248
C7–H20 1.152 1.087 -1913

CC(=O)C[C@H]1C[C@@H]1/C=C\OC(F)(F)F:

Energy above the relaxed shape: 4278 meV

Forces:
C1 -3630 1182 -1910
C2 4892 1541 2144
O3 -1707 -832 -851
C4 2294 -1353 10376
C5 -8588 -318 -4012
C6 -594 637 2923
C7 3603 1404 -3338
C8 815 -5756 1401
C9 -1530 3826 1326
O10 666 -20 -2365
C11 231 4747 -2579
F12 -944 -2483 585
F13 -475 46 -123
F14 1336 -2858 2783
H15 961 310 484
H16 -955 -194 -421
H17 1186 -2562 312
H18 -1049 1052 -365
H19 1258 -356 -2426
H20 3097 1307 -3144
H21 -54 -478 -2744
H22 723 102 -272
H23 -1064 318 1889
H24 31 741 250
H25 -501 -6 76

Positions:
C1 2.580 -0.810 2.782
C2 1.910 -0.658 1.251
O3 2.393 0.336 0.720
C4 1.129 -1.776 0.532
C5 0.767 -1.325 -0.660
C6 -0.500 -2.044 -1.188
C7 -0.699 -0.632 -0.760
C8 -0.751 0.518 -1.831
C9 -1.497 1.536 -1.670
O10 -2.155 1.790 -0.356
C11 -2.494 3.032 -0.168
F12 -1.488 4.026 -0.253
F13 -3.096 3.171 0.962
F14 -3.370 3.769 -1.330
H15 1.647 -0.833 3.381
H16 3.344 -0.050 3.024
H17 2.976 -1.750 2.800
H18 1.810 -2.694 0.634
H19 0.290 -1.890 1.401
H20 1.429 -1.164 -1.367
H21 -0.664 -2.249 -2.170
H22 -1.035 -2.743 -0.528
H23 -1.055 -0.378 0.168
H24 -0.344 0.207 -2.796
H25 -1.521 2.387 -2.334

Bond to hydrogen, length, relaxed length, force on H away from its neighbour:
C1–H15 1.109 1.092 -554
C1–H16 1.104 1.084 -886
C1–H17 1.020 1.091 2827
C4–H18 1.148 1.095 -1497
C4–H19 1.213 1.094 -2574
C5–H20 0.982 1.080 4566
C6–H21 1.016 1.080 2756
C6–H22 1.100 1.081 -580
C7–H23 1.026 1.081 2157
C8–H24 1.093 1.082 -420
C9–H25 1.080 1.077 -40

C=C[C@H](C[C@@H](C=C)P(C)C)OC:

Energy above the relaxed shape: 4946 meV

Forces:
C1 12087 8320 299
C2 -9992 -6415 -2828
C3 -2619 -7949 2765
C4 -1458 7237 -1406
C5 839 3155 581
C6 -4769 1689 -436
C7 4473 -3546 1854
P8 36 -727 -880
C9 288 1724 580
C10 -766 73 966
O11 3261 3377 -1400
C12 -9471 -720 3347
H13 -1370 -64 1243
H14 71 -2657 -1102
H15 -166 1019 861
H16 327 4238 1586
H17 3782 -201 3028
H18 -1041 -6060 -3606
H19 -312 -626 -207
H20 1890 -347 -130
H21 -2993 433 50
H22 190 746 -725
H23 425 -395 202
H24 199 -1251 -952
H25 -478 -368 593
H26 -279 -1891 -1021
H27 472 1566 -609
H28 98 194 547
H29 5182 -975 -3370
H30 1130 186 123
H31 964 234 47

Positions:
C1 3.101 0.158 -2.150
C2 2.009 -0.321 -2.141
C3 0.785 0.264 -1.612
C4 0.336 -0.892 -0.391
C5 -0.930 -0.511 0.309
C6 -1.496 -1.531 1.144
C7 -0.985 -2.634 1.565
P8 -0.566 1.147 1.376
C9 0.541 0.503 2.662
C10 -2.091 1.318 2.359
O11 -0.397 0.221 -2.399
C12 -0.030 1.442 -3.287
H13 4.021 -0.138 -2.748
H14 3.207 1.266 -1.651
H15 1.868 -1.285 -2.729
H16 0.957 1.000 -0.965
H17 1.058 -1.038 0.263
H18 0.193 -1.738 -0.800
H19 -1.626 -0.025 -0.372
H20 -2.627 -1.362 1.346
H21 0.204 -2.849 1.444
H22 -1.484 -3.370 2.230
H23 0.105 -0.400 3.069
H24 0.542 1.326 3.461
H25 1.554 0.434 2.222
H26 -2.014 2.291 2.998
H27 -2.347 0.380 2.975
H28 -2.891 1.430 1.604
H29 0.687 1.263 -3.896
H30 -0.995 1.495 -3.872
H31 -0.101 2.304 -2.643

Bond to hydrogen, length, relaxed length, force on H away from its neighbour:
C1–H13 1.136 1.080 -1746
C1–H14 1.220 1.082 -2858
C2–H15 1.138 1.086 -1288
C3–H16 0.995 1.097 4223
C4–H17 0.985 1.093 4812
C4–H18 0.950 1.093 7102
C5–H19 1.088 1.094 50
C6–H20 1.161 1.084 -1914
C7–H21 1.214 1.082 -3012
C7–H22 1.110 1.081 -1014
C9–H23 1.082 1.091 234
C9–H24 1.147 1.090 -1561
C9–H25 1.107 1.090 -650
C10–H26 1.167 1.088 -2155
C10–H27 1.151 1.090 -1707
C10–H28 1.106 1.090 -425
C12–H29 0.958 1.092 6205
C12–H30 1.130 1.086 -1020
C12–H31 1.078 1.094 152